Calculated vibrations (gas phase, harmonic):

CCOc1ccc2nn[nH]c2c1, C8H9N3O

Harmonic vibrations (cm^-1): 60, 119, 143, 163, 240, 259, 317, 357, 361, 441, 475, 477, 549, 626, 643, 696, 766, 782, 813, 833, 839, 847, 931, 974, 981, 1010, 1034, 1086, 1135, 1151, 1190, 1211, 1252, 1291, 1298, 1311, 1341, 1404, 1406, 1415, 1437, 1494, 1497, 1510, 1530, 1550, 1636, 1678, 3012, 3054, 3056, 3136, 3142, 3205, 3221, 3230, 3683
Zero-point energy: 104.8 kcal/mol
Entropy at 298.15 K (vibrations below 60 cm^-1 counted as 60): 409.4 J/(mol K)
Rotational constants (GHz): 2.802, 0.514, 0.436

CC(=O)[C@]12CCCC[C@H]1C[C@@H](/C=C\c1ccc3nnccc3c1)C2, C21H24N2O

Harmonic vibrations (cm^-1): 16, 25, 29, 49, 61, 102, 113, 129, 170, 174, 179, 181, 210, 245, 285, 289, 313, 338, 362, 381, 387, 401, 436, 451, 464, 478, 483, 492, 535, 554, 578, 585, 597, 630, 650, 666, 686, 701, 754, 765, 792, 808, 813, 837, 842, 856, 863, 884, 890, 916, 926, 933, 947, 970, 983, 988, 994, 996, 999, 1010, 1024, 1044, 1045, 1067, 1071, 1080, 1092, 1108, 1112, 1137, 1156, 1163, 1171, 1174, 1192, 1199, 1212, 1253, 1269, 1273, 1281, 1291, 1294, 1297, 1308, 1313, 1319, 1345, 1355, 1361, 1371, 1378, 1380, 1388, 1396, 1398, 1409, 1433, 1449, 1473, 1487, 1489, 1492, 1495, 1495, 1499, 1505, 1514, 1515, 1592, 1619, 1669, 1688, 1758, 3012, 3024, 3025, 3030, 3036, 3039, 3043, 3043, 3060, 3074, 3076, 3078, 3083, 3085, 3091, 3116, 3126, 3154, 3158, 3181, 3186, 3188, 3209, 3211
Zero-point energy: 256.5 kcal/mol
Entropy at 298.15 K (vibrations below 60 cm^-1 counted as 60): 615.2 J/(mol K)
Rotational constants (GHz): 0.483, 0.107, 0.102